Conformers, computed (isolated molecules, atoms numbered as in the SMILES, hydrogens last, ±0.004 eV)

**O=C(O)/C=N/C(=O)Cc1ccc(C(F)(F)F)cc1**

| conformer | shape | energy above the lowest (eV) |
| --- | --- | --- |
| 1 | O1-C2-O3-H19 180°; O1-C2-C4-N5 179°; C4-N5-C6-O7 -79°; N5-C6-C8-C9 -71°; C6-C8-C9-C10 -74°; hydrogen bond O3-H···N5 2.09 Å | 0.000 |
| 2 | O1-C2-O3-H19 180°; O1-C2-C4-N5 -177°; C4-N5-C6-O7 82°; N5-C6-C8-C9 72°; C6-C8-C9-C10 -105°; hydrogen bond O3-H···N5 2.09 Å | 0.000 |
| 3 | O1-C2-O3-H19 180°; O1-C2-C4-N5 179°; C4-N5-C6-O7 -80°; N5-C6-C8-C9 -75°; C6-C8-C9-C10 -68°; hydrogen bond O3-H···N5 2.09 Å | 0.001 |
| 4 | O1-C2-O3-H19 180°; O1-C2-C4-N5 -178°; C4-N5-C6-O7 -1°; N5-C6-C8-C9 -65°; C6-C8-C9-C10 -70°; hydrogen bond O3-H···N5 2.05 Å | 0.071 |
| 5 | O1-C2-O3-H19 180°; O1-C2-C4-N5 180°; C4-N5-C6-O7 0°; N5-C6-C8-C9 -177°; C6-C8-C9-C10 89°; hydrogen bond O3-H···N5 2.06 Å | 0.088 |

**C=C/C=C(\O)C(=O)NC(C)=O**

| conformer | shape | energy above the lowest (eV) |
| --- | --- | --- |
| 1 | C1-C2-C3-C4 -1°; C3-C4-O5-H16 -179°; C3-C4-C6-O7 178°; C4-C6-N8-C9 179°; C6-N8-C9-C10 -1°; hydrogen bond O5-H···O7 1.92 Å | 0.000 |
| 2 | C1-C2-C3-C4 180°; C3-C4-O5-H16 0°; C3-C4-C6-O7 0°; C4-C6-N8-C9 -180°; C6-N8-C9-C10 0° | 0.033 |
| 3 | C1-C2-C3-C4 40°; C3-C4-O5-H16 7°; C3-C4-C6-O7 5°; C4-C6-N8-C9 -179°; C6-N8-C9-C10 1° | 0.072 |
| 4 | C1-C2-C3-C4 178°; C3-C4-O5-H16 148°; C3-C4-C6-O7 7°; C4-C6-N8-C9 29°; C6-N8-C9-C10 171°; hydrogen bond O5-H···O11 1.64 Å | 0.096 |
| 5 | C1-C2-C3-C4 -180°; C3-C4-O5-H16 179°; C3-C4-C6-O7 -177°; C4-C6-N8-C9 -178°; C6-N8-C9-C10 -178°; hydrogen bond O5-H···O7 1.94 Å | 0.147 |

**CSCOC(=O)NCC(C)=O**

| conformer | shape | energy above the lowest (eV) |
| --- | --- | --- |
| 1 | C1-S2-C3-O4 82°; S2-C3-O4-C5 -97°; C3-O4-C5-O6 -2°; O4-C5-N7-C8 164°; C5-N7-C8-C9 -77° | 0.000 |
| 2 | C1-S2-C3-O4 69°; S2-C3-O4-C5 179°; C3-O4-C5-O6 -1°; O4-C5-N7-C8 -179°; C5-N7-C8-C9 175° | 0.004 |
| 3 | C1-S2-C3-O4 -81°; S2-C3-O4-C5 97°; C3-O4-C5-O6 3°; O4-C5-N7-C8 4°; C5-N7-C8-C9 173° | 0.015 |
| 4 | C1-S2-C3-O4 71°; S2-C3-O4-C5 -176°; C3-O4-C5-O6 -1°; O4-C5-N7-C8 -164°; C5-N7-C8-C9 78° | 0.034 |
| 5 | C1-S2-C3-O4 70°; S2-C3-O4-C5 -178°; C3-O4-C5-O6 0°; O4-C5-N7-C8 1°; C5-N7-C8-C9 180° | 0.067 |

**c1cc(S[C@@H]2CCCCC[C@@H]3CCCN[C@@H]32)c2cnccc2c1**

| conformer | shape | energy above the lowest (eV) |
| --- | --- | --- |
| 1 | C2-C3-S4-C5 -112°; C3-S4-C5-C6 177°; C10 on C11 axial; C5 on C16 equatorial | 0.000 |
| 2 | C2-C3-S4-C5 69°; C3-S4-C5-C6 -178°; C10 on C11 axial; C5 on C16 equatorial | 0.018 |
| 3 | C2-C3-S4-C5 -112°; C3-S4-C5-C6 175°; C10 on C11 axial; C5 on C16 equatorial | 0.248 |
| 4 | C2-C3-S4-C5 73°; C3-S4-C5-C6 -178°; C10 on C11 axial; C5 on C16 equatorial | 0.258 |
| 5 | C2-C3-S4-C5 112°; C3-S4-C5-C6 -57°; C10 on C11 axial; C5 on C16 equatorial | 0.298 |

**c1cc(S[C@@H]2CCCCC[C@H]3CCCN[C@H]32)c2cnccc2c1**

| conformer | shape | energy above the lowest (eV) |
| --- | --- | --- |
| 1 | C2-C3-S4-C5 -118°; C3-S4-C5-C6 -152°; C10 on C11 axial; C5 on C16 equatorial | 0.000 |
| 2 | C2-C3-S4-C5 -109°; C3-S4-C5-C6 177°; C10 on C11 axial; C5 on C16 equatorial | 0.025 |
| 3 | C2-C3-S4-C5 72°; C3-S4-C5-C6 -159°; C10 on C11 axial; C5 on C16 equatorial | 0.032 |
| 4 | C2-C3-S4-C5 111°; C3-S4-C5-C6 -70°; C10 on C11 axial; C5 on C16 equatorial | 0.038 |
| 5 | C2-C3-S4-C5 -37°; C3-S4-C5-C6 -56°; C10 on C11 axial; C5 on C16 equatorial | 0.066 |

**COc1ccnc(Cl)c1**

| conformer | shape | energy above the lowest (eV) |
| --- | --- | --- |
| 1 | C1-O2-C3-C4 179° | 0.000 |
| 2 | C1-O2-C3-C4 0° | 0.017 |